Calculated proton affinities of NC=CBr (gas phase, 298.15 K, ±0.016 eV)

| ion formed | atom | proton affinity (eV) |
| --- | --- | --- |
| [NH3+]C=CBr | N | 8.774 |